## Heats of reaction (calculated, gas phase, 298.15 K, machine-learned potential, ±0.03 eV)

reaction	heat of reaction (eV)	Gibbs energy of reaction (eV)
CCC(C)(C)CC(F)(F)F + C (methane) -> CC (ethane) + CC(C)(C)CC(F)(F)F	0.074	0.025
CCC(C)(C)CC(F)(F)F + C (methane) -> CCC(C)(C)CC + FC(F)F (fluoroform)	0.379	0.301
CC(Cl)C1CCOCC(S(C)(=O)=O)C1 + O (water) -> CC(O)C1CCOCC(S(C)(=O)=O)C1 + Cl (hydrogen chloride)	0.240	0.244
CC(Cl)C1CCOCC(S(C)(=O)=O)C1 + C (methane) -> CC1CCOCC(S(C)(=O)=O)C1 + CCCl (chloroethane)	0.265	0.141
CCCC(N)CCN + C (methane) -> CCCC(C)N + CCN (ethylamine)	0.096	-0.001
CCCC(N)CCN + ClCl (chlorine) -> CC(Cl)CC(N)CCN + Cl (hydrogen chloride)	-1.443	-1.405
CC(=O)CC(=O)CS + CN (methylamine) -> CN=C(CS)CC(C)=O + O (water)	-0.047	-0.002
CC(=O)CC(=O)CS + [H][H] (hydrogen) -> CC(=O)CC(O)CS	-0.810	-0.407